Bonds broken and formed, calculated (isolated molecules, 298.15 K, bond dissociation enthalpies in kJ/mol, ±2 kJ/mol):

NCCC(O)F + ClCl → NCCl + OC(F)CCl; broken C-C in NCCC(O)F 368.6, Cl-Cl in ClCl 242.0; formed C-Cl in NCCl 342.8, C-Cl in OC(F)CCl 356.4; ΔH 610.6 - 699.2 = -88.6 kJ/mol

COc1cccnn1 + CCl → CCOc1cccnn1 + Cl; broken C-H in COc1cccnn1 414.6, C-Cl in CCl 349.7; formed C-C in CCOc1cccnn1 377.3, H-Cl in Cl 431.1; ΔH 764.3 - 808.4 = -44.1 kJ/mol

COCc1ccc(F)s1 + ClCl → COCc1sc(F)cc1Cl + Cl; broken C-H in COCc1ccc(F)s1 482.7, Cl-Cl in ClCl 242.0; formed C-Cl in COCc1sc(F)cc1Cl 409.4, H-Cl in Cl 431.1; ΔH 724.7 - 840.5 = -115.8 kJ/mol

CC(C)C(C)Cl + C → CC(C)Cl + CCC; broken C-C in CC(C)C(C)Cl 360.3, C-H in C 438.0; formed C-C in CC(C)Cl 370.6, C-H in CCC 411.8; ΔH 798.3 - 782.4 = 15.9 kJ/mol

CCSCC(F)(F)F + Cl → CCSC(Cl)C(F)(F)F + [H][H]; broken C-H in CCSCC(F)(F)F 392.0, Cl-H in Cl 431.1; formed C-Cl in CCSC(Cl)C(F)(F)F 302.5, H-H in [H][H] 435.4; ΔH 823.1 - 737.9 = 85.2 kJ/mol

C=CCN=CCC=O + Cl → C=CCN=CC(Cl)C=O + [H][H]; broken C-H in C=CCN=CCC=O 352.3, Cl-H in Cl 431.1; formed C-Cl in C=CCN=CC(Cl)C=O 273.3, H-H in [H][H] 435.4; ΔH 783.4 - 708.7 = 74.7 kJ/mol

CN(C)CC(=N)S(C)=O + O → CN(C)CO + CS(=O)C=N; broken C-C in CN(C)CC(=N)S(C)=O 356.6, O-H in O 496.4; formed C-O in CN(C)CO 377.3, C-H in CS(=O)C=N 410.3; ΔH 853.0 - 787.6 = 65.4 kJ/mol